**Vibrations, calculated (gas phase, harmonic)**

C1CN[C@@H]2CC[C@@H](CO[C@H]3CCOC3)C[C@H]2C1, C14H25NO2

Vibrational wavenumbers, cm⁻¹: 18, 29, 38, 63, 103, 134, 162, 206, 224, 238, 250, 254, 329, 345, 366, 403, 420, 422, 458, 475, 498, 513, 558, 614, 644, 728, 777, 805, 846, 852, 868, 886, 894, 901, 923, 935, 942, 954, 970, 981, 999, 1018, 1027, 1047, 1068, 1079, 1086, 1102, 1121, 1122, 1141, 1141, 1158, 1163, 1170, 1181, 1190, 1204, 1212, 1234, 1244, 1248, 1274, 1279, 1287, 1294, 1303, 1309, 1315, 1331, 1337, 1342, 1351, 1358, 1374, 1376, 1379, 1385, 1391, 1401, 1408, 1411, 1423, 1442, 1476, 1483, 1484, 1492, 1494, 1496, 1504, 1510, 1512, 1521, 1526, 2880, 2930, 2968, 2991, 3001, 3003, 3008, 3008, 3013, 3023, 3026, 3028, 3039, 3042, 3064, 3066, 3068, 3073, 3081, 3082, 3090, 3115, 3124, 3130, 3512
Zero-point energy: 1009 kJ/mol
Entropy at 298.15 K (vibrations below 60 cm^-1 counted as 60): 528.2 J/(mol K)
Rotational constants (GHz): 1.045, 0.189, 0.169

C1CN[C@@H]2CC[C@H](CO[C@@H]3CCOC3)C[C@@H]2C1, C14H25NO2

Vibrational wavenumbers, cm⁻¹: 20, 32, 50, 78, 100, 154, 158, 195, 209, 237, 256, 304, 333, 340, 369, 381, 423, 440, 468, 480, 502, 554, 611, 629, 657, 743, 775, 822, 837, 858, 870, 875, 877, 900, 916, 925, 935, 970, 973, 979, 984, 1010, 1011, 1027, 1038, 1084, 1097, 1108, 1114, 1119, 1132, 1134, 1149, 1166, 1169, 1178, 1181, 1207, 1225, 1234, 1240, 1252, 1278, 1279, 1288, 1302, 1309, 1316, 1320, 1324, 1339, 1351, 1358, 1371, 1380, 1382, 1384, 1394, 1396, 1401, 1404, 1410, 1427, 1441, 1476, 1483, 1486, 1488, 1494, 1497, 1501, 1502, 1511, 1521, 1525, 2907, 2927, 2965, 2989, 2993, 2996, 3005, 3012, 3015, 3019, 3021, 3029, 3036, 3045, 3060, 3069, 3070, 3076, 3080, 3089, 3094, 3122, 3132, 3139, 3512
Zero-point energy: 1010 kJ/mol
Entropy at 298.15 K (vibrations below 60 cm^-1 counted as 60): 524.0 J/(mol K)
Rotational constants (GHz): 0.912, 0.210, 0.190

C1CN[C@@H]2CC[C@@H]3NCNC[C@@H]3C[C@H]2C1, C12H23N3

Vibrational wavenumbers, cm⁻¹: 77, 81, 116, 182, 210, 233, 269, 273, 308, 332, 344, 365, 375, 404, 445, 454, 481, 513, 564, 597, 617, 693, 745, 784, 792, 817, 856, 863, 875, 890, 903, 909, 949, 970, 983, 1006, 1027, 1038, 1045, 1079, 1092, 1110, 1117, 1132, 1136, 1156, 1164, 1166, 1172, 1178, 1195, 1217, 1243, 1245, 1254, 1278, 1297, 1300, 1317, 1331, 1335, 1338, 1351, 1364, 1372, 1384, 1385, 1391, 1400, 1407, 1412, 1418, 1422, 1426, 1457, 1480, 1484, 1492, 1493, 1496, 1501, 1502, 1510, 1521, 1529, 2873, 2923, 2928, 2951, 3003, 3008, 3016, 3023, 3027, 3030, 3036, 3037, 3051, 3061, 3066, 3067, 3079, 3088, 3090, 3099, 3517, 3521, 3537
Zero-point energy: 930 kJ/mol
Entropy at 298.15 K (vibrations below 60 cm^-1 counted as 60): 458.6 J/(mol K)
Rotational constants (GHz): 1.274, 0.378, 0.338

C1CN[C@@H]2CC[C@@H]3NCNC[C@H]3C[C@@H]2C1, C12H23N3

Vibrational wavenumbers, cm⁻¹: 71, 92, 135, 157, 186, 238, 269, 298, 324, 336, 363, 370, 406, 421, 442, 473, 484, 517, 567, 606, 644, 680, 763, 786, 796, 827, 852, 856, 863, 887, 906, 925, 941, 954, 972, 995, 1009, 1027, 1046, 1062, 1084, 1098, 1108, 1126, 1138, 1145, 1154, 1158, 1172, 1179, 1198, 1201, 1230, 1246, 1260, 1281, 1299, 1303, 1317, 1326, 1341, 1350, 1357, 1366, 1370, 1377, 1387, 1389, 1396, 1401, 1405, 1407, 1416, 1428, 1474, 1479, 1482, 1485, 1494, 1496, 1497, 1502, 1504, 1506, 1512, 2898, 2930, 2974, 2992, 3010, 3011, 3014, 3016, 3031, 3031, 3040, 3044, 3057, 3070, 3075, 3080, 3082, 3089, 3095, 3112, 3481, 3504, 3523
Zero-point energy: 930 kJ/mol
Entropy at 298.15 K (vibrations below 60 cm^-1 counted as 60): 456.4 J/(mol K)
Rotational constants (GHz): 1.276, 0.388, 0.325

C1CN[C@@H]2CC[C@H]3NCNC[C@@H]3C[C@@H]2C1, C12H23N3

Vibrational wavenumbers, cm⁻¹: 69, 92, 130, 171, 204, 225, 262, 274, 311, 318, 349, 378, 395, 424, 451, 476, 494, 514, 547, 577, 632, 649, 736, 772, 778, 808, 832, 869, 871, 890, 909, 927, 957, 977, 982, 1008, 1027, 1040, 1050, 1073, 1081, 1085, 1090, 1121, 1140, 1150, 1153, 1169, 1171, 1186, 1196, 1203, 1219, 1247, 1265, 1278, 1291, 1300, 1315, 1324, 1343, 1345, 1351, 1365, 1372, 1375, 1385, 1392, 1397, 1397, 1400, 1404, 1406, 1427, 1479, 1484, 1485, 1486, 1490, 1492, 1494, 1498, 1505, 1507, 1516, 2940, 2977, 2992, 2999, 3001, 3007, 3012, 3018, 3024, 3027, 3038, 3040, 3044, 3063, 3067, 3077, 3077, 3081, 3090, 3111, 3491, 3502, 3523
Zero-point energy: 930 kJ/mol
Entropy at 298.15 K (vibrations below 60 cm^-1 counted as 60): 458.5 J/(mol K)
Rotational constants (GHz): 1.449, 0.344, 0.301

C1CN[C@@H]2CCC[C@@]2(O[C@H]2NCCS2)C1, C11H20N2OS

Vibrational wavenumbers, cm⁻¹: 30, 56, 72, 114, 129, 164, 185, 238, 252, 282, 314, 366, 375, 438, 465, 478, 503, 540, 560, 596, 637, 654, 715, 734, 778, 794, 817, 839, 865, 873, 889, 898, 918, 932, 952, 964, 980, 992, 1030, 1036, 1041, 1079, 1088, 1099, 1132, 1141, 1148, 1161, 1171, 1178, 1213, 1217, 1226, 1238, 1258, 1263, 1276, 1305, 1308, 1323, 1332, 1342, 1353, 1360, 1371, 1379, 1397, 1404, 1428, 1470, 1479, 1481, 1489, 1491, 1491, 1498, 1502, 1508, 1517, 2889, 2920, 3029, 3052, 3053, 3058, 3063, 3070, 3074, 3081, 3083, 3086, 3100, 3112, 3113, 3119, 3128, 3132, 3499, 3525
Zero-point energy: 818 kJ/mol
Entropy at 298.15 K (vibrations below 60 cm^-1 counted as 60): 485.8 J/(mol K)
Rotational constants (GHz): 0.837, 0.447, 0.358